**Calculated electron affinities of radicals (isolated molecules, 298.15 K, from a machine-learned potential, ±2 kJ/mol)**

| radical | anion | electron affinity (kJ/mol) |
| --- | --- | --- |
| [CH2]C(=O)Nc1ccnc(CC)c1 | [CH2-]C(=O)Nc1ccnc(CC)c1 | 212.2 |
| CC(C)(C)[CH]C(=O)C=CO | CC(C)(C)[CH-]C(=O)C=CO | 218.6 |
| CC(C)(C)CC(=O)C=C[O] | CC(C)(C)CC(=O)C=C[O-] | 285.4 |
| CCc1cc([N]C(C)=O)ccn1 | CCc1cc([N-]C(C)=O)ccn1 | 300.2 |